Computed positions (pm) and forces (nN, ±0.014), one bond to hydrogen stretched or pressed. Atoms in the order of the SMILES, hydrogens last

| molecule | bond | relaxed length (pm) | length (pm) | force on H, away from its neighbour (nN) | energy above the relaxed shape (zJ) |
| --- | --- | --- | --- | --- | --- |
| CC(=O)O/C=C/C=C\c1ccccc1 | C6–H19 | 108.2 | 99.5 | 6.266 | 25 |

## CC(=O)O/C=C/C=C\c1ccccc1

26
positions, forces
C -333.9 -286.6 -279.4 -0.017 0.005 0.024
C -203.3 -315.6 -212.6 -0.034 0.024 -0.031
O -147.5 -421.6 -208.7 0.020 -0.034 0.013
O -154.5 -202.3 -154.4 0.016 0.023 0.019
C -35.4 -213.4 -86.1 0.096 -0.080 0.043
C 18.9 -104.5 -31.1 2.727 -5.306 0.593
C 145.1 -111.5 39.8 0.076 -0.163 0.002
C 206.1 -10.8 105.1 -0.023 0.028 0.010
C 154.7 125.4 125.8 -0.022 0.039 0.006
C 21.0 151.0 158.1 0.037 -0.076 -0.035
C -23.8 281.1 177.4 0.037 0.011 -0.013
C 64.1 388.1 165.5 0.026 -0.011 -0.013
C 197.9 364.0 135.7 -0.021 -0.046 0.015
C 242.7 233.8 116.9 -0.022 0.036 0.013
H -406.4 -255.0 -204.6 0.001 -0.002 -0.011
H -369.1 -375.8 -329.9 0.001 -0.012 -0.002
H -321.9 -205.0 -350.3 0.011 0.011 -0.008
H 6.3 -312.8 -81.6 0.000 -0.034 -0.013
H -27.2 -16.9 -41.5 -2.890 5.526 -0.615
H 196.4 -206.9 35.8 0.005 0.028 0.009
H 304.9 -30.1 145.3 0.007 -0.001 -0.005
H -47.3 68.1 171.0 0.001 0.013 -0.009
H -127.4 298.7 202.7 -0.041 0.014 0.016
H 29.1 489.2 180.5 0.004 0.001 0.004
H 267.4 446.4 127.6 0.003 0.007 -0.008
H 346.9 215.4 94.0 0.004 -0.002 -0.002